Enthalpies of isomers (calculated, isolated molecules, 298.15 K):

C18H18N2O2S (±4 kJ/mol)

| isomer | enthalpy above the lowest of these (kJ/mol) |
| --- | --- |
| O=C(O)c1ccccc1SC/C=C\c1ccc2c(n1)NCCC2 | 0 |
| O=C(Nc1ccccc1)NC1(/C=C\c2ccccc2O)CSC1 | 72 |
| CS(=O)(=O)c1cnnc2ccc(CCCc3ccccc3)cc12 | 154 |

C7H8N2O (±0.8 kJ/mol)

| isomer | enthalpy above the lowest of these (kJ/mol) |
| --- | --- |
| O/N=C/Cc1ccncc1 | 0 |
| O/N=C\Cc1ccncc1 | 2 |

C10H11NO2S (±3 kJ/mol)

| isomer | enthalpy above the lowest of these (kJ/mol) |
| --- | --- |
| CC(=O)[C@@H](S)NC(=O)c1ccccc1 | 21 |
| CC(=O)NCC(=O)c1cccc(S)c1 | 11 |
| CC(=O)Nc1cccc(C(=O)CS)c1 | 15 |
| CC(=O)C[C@@H]1NC(=O)[C@@H]1c1cccs1 | 92 |
| CS[C@@H](C=O)NC(=O)c1ccccc1 | 50 |
| CSc1cccc(C(=O)CC(N)=O)c1 | 0 |